Computed electron affinities of radicals (gas phase, 298.15 K, ±0.4 kcal/mol):

radical	anion	electron affinity (kcal/mol)
[S]CC=CCl	[S-]CC=CCl	54.3